Computed geometry (isolated molecules, Å, at the energy minimum)

**CSc1cc(C(N)=O)cc(C(C)C)n1, C10H14N2OS**

Rotational constants (GHz): 0.686, 0.465, 0.297

28
CSc1cc(C(N)=O)cc(C(C)C)n1
C -0.270 -2.082 0.504
C 0.806 1.353 -0.089
H -0.234 -3.148 2.386
H 0.925 -3.867 0.252
S 2.198 2.355 0.299
C -0.233 -2.118 2.030
C 0.923 -2.831 -0.086
H 3.481 0.343 0.566
C -2.489 1.683 -1.943
H -1.190 -2.560 0.162
N 0.775 0.096 0.329
H -3.464 3.386 -2.422
C -1.357 -0.161 -0.725
H -2.204 -0.779 -0.983
H 0.670 -1.627 2.391
C -0.224 1.944 -0.835
C -1.325 1.169 -1.148
H -1.095 -1.606 2.458
H -2.184 3.615 -1.296
O -3.239 0.929 -2.531
H 4.113 1.734 1.483
H 1.852 -2.360 0.233
N -2.631 3.037 -1.982
H 2.701 0.829 2.085
C 3.218 1.185 1.199
H -0.120 2.965 -1.175
C -0.294 -0.658 0.011
H 0.893 -2.824 -1.175

**CSc1cc(C2CC2)cc(C(C)C)n1, C12H17NS**

Rotational constants (GHz): 0.712, 0.449, 0.300

31
CSc1cc(C2CC2)cc(C(C)C)n1
C -2.675 -2.474 -1.623
C -1.396 -3.140 -2.017
N 0.644 1.176 0.081
C 0.201 0.032 0.635
S 0.926 2.873 -1.959
C 2.053 -0.212 2.287
H -0.712 -3.433 -1.234
C -0.353 0.490 -1.995
H -2.863 -2.313 -0.572
H 0.117 -1.129 2.395
H 2.505 -1.008 1.695
H -0.545 0.720 -3.035
C 0.367 1.388 -1.198
H -0.850 -1.811 0.423
H 2.493 0.734 1.976
H -1.724 -1.353 -3.273
C -0.809 -0.688 -1.431
H 2.585 3.029 -0.229
H 2.169 4.593 -0.975
H -1.400 -3.781 -2.885
H 0.149 0.779 3.997
H 2.297 -0.382 3.336
C -1.569 -1.658 -2.248
H -1.167 0.958 2.830
H 1.083 3.854 0.229
C 0.539 -0.168 2.091
C 1.774 3.658 -0.584
H 0.312 1.903 2.641
C -0.519 -0.911 -0.078
C -0.083 0.935 2.943
H -3.552 -2.659 -2.223

**CSc1cc(Cl)nc(SC)c1, C7H8ClNS2**

Rotational constants (GHz): 0.796, 0.537, 0.322

19
CSc1cc(Cl)nc(SC)c1
C 0.730 -3.320 -1.110
H 0.069 3.797 -0.340
C -1.665 0.614 1.149
H -2.526 -1.344 1.288
C 0.265 0.895 0.012
H 0.976 3.493 1.154
H 1.796 4.228 -0.247
C -1.716 -0.742 0.905
H 1.162 -0.832 -0.895
Cl -2.930 1.337 2.086
H 0.726 -4.385 -1.328
S -0.761 -3.019 -0.157
N -0.715 1.439 0.727
H 1.620 -3.078 -0.534
C -0.677 -1.300 0.146
C 1.035 3.521 0.071
H 0.718 -2.766 -2.046
S 1.559 1.927 -0.572
C 0.334 -0.466 -0.308

**Cc1cc(C#N)nc(-c2ccccc2)c1, C13H10N2**

Rotational constants (GHz): 1.044, 0.381, 0.283

25
Cc1cc(C#N)nc(-c2ccccc2)c1
H -2.661 -3.510 0.244
C -0.017 -3.198 -1.849
C 0.447 -1.956 -1.438
C -0.061 2.268 0.952
C 1.287 2.519 0.711
H -1.501 -4.727 -1.572
H -0.390 3.935 2.259
C -0.215 -1.254 -0.428
C 3.440 1.774 -0.173
C 0.285 0.077 -0.018
N 4.553 2.013 -0.381
H -1.350 3.963 0.784
H -1.602 0.800 0.724
C -1.141 -3.760 -1.251
H 1.323 -1.516 -1.891
C -1.336 -1.828 0.174
C -1.796 -3.074 -0.235
C 2.044 1.526 0.101
H 0.498 -3.728 -2.637
N 1.576 0.330 -0.261
H -1.842 -1.317 0.981
H 1.744 3.460 0.982
H -1.783 2.860 2.087
C -0.946 3.313 1.561
C -0.556 1.027 0.575

**N#Cc1cc(CN)cc(C2CC2)n1, C10H11N3**

Rotational constants (GHz): 0.864, 0.667, 0.391

24
N#Cc1cc(CN)cc(C2CC2)n1
H 1.860 -1.793 -3.732
C -1.551 2.799 0.931
H -0.097 2.331 2.517
C -1.053 -1.945 2.575
H 0.831 0.608 -1.569
H 2.313 -2.234 -1.516
H 0.135 -3.083 0.492
H 0.246 3.899 1.629
C 0.584 -1.327 -0.696
C 0.454 0.053 -0.723
C -0.308 2.186 0.328
H -1.964 3.663 0.434
C 1.270 -2.088 -1.802
C -0.163 0.716 0.344
C -0.245 2.938 1.637
H 0.819 -3.084 -1.865
N -1.472 -2.530 3.481
N 1.255 -1.347 -3.057
H -2.262 2.102 1.348
C -0.517 -1.262 1.420
N -0.645 0.068 1.407
H 0.108 2.674 -0.540
C 0.078 -2.006 0.411
H 0.324 -1.341 -3.452